Effects of one substituent (computed, gas phase, 298.15 K, ±3 kJ/mol)

**Addition of bromine to the C=C bond with BrBr**

{"substituent": "H", "molecule": "CS(=O)(=O)C1=CC1", "product": "CS(=O)(=O)C1(Br)CC1Br", "reaction_enthalpy_kj_per_mol": -214.8}
{"substituent": "cyclopropyl", "molecule": "CS(=O)(=O)C1=CC1C1CC1", "product": "CS(=O)(=O)C1(Br)C(Br)C1C1CC1", "reaction_enthalpy_kj_per_mol": -212.8}
{"substituent": "isopropyl", "molecule": "CC(C)C1C=C1S(C)(=O)=O", "product": "CC(C)C1C(Br)C1(Br)S(C)(=O)=O", "reaction_enthalpy_kj_per_mol": -208.2}
{"substituent": "amino", "molecule": "CS(=O)(=O)C1=CC1N", "product": "CS(=O)(=O)C1(Br)C(N)C1Br", "reaction_enthalpy_kj_per_mol": -203.0}
{"substituent": "ethynyl", "molecule": "C#CC1C=C1S(C)(=O)=O", "product": "C#CC1C(Br)C1(Br)S(C)(=O)=O", "reaction_enthalpy_kj_per_mol": -201.2}
{"substituent": "phenyl", "molecule": "CS(=O)(=O)C1=CC1c1ccccc1", "product": "CS(=O)(=O)C1(Br)C(Br)C1c1ccccc1", "reaction_enthalpy_kj_per_mol": -199.6}
{"substituent": "acetyl", "molecule": "CC(=O)C1C=C1S(C)(=O)=O", "product": "CC(=O)C1C(Br)C1(Br)S(C)(=O)=O", "reaction_enthalpy_kj_per_mol": -195.4}
{"substituent": "formyl", "molecule": "CS(=O)(=O)C1=CC1C=O", "product": "CS(=O)(=O)C1(Br)C(Br)C1C=O", "reaction_enthalpy_kj_per_mol": -192.9}

**Bond dissociation enthalpy**

{"substituent": "carbamoyl", "molecule": "NC(=O)c1cccc(NC(=O)CC(=O)O)c1", "product": "NC(=O)c1[c]c(NC(=O)CC(=O)O)ccc1 + [H]", "bond_dissociation_enthalpy_kj_per_mol": 461.3}
{"substituent": "tert-butyl", "molecule": "CC(C)(C)c1cccc(NC(=O)CC(=O)O)c1", "product": "CC(C)(C)c1[c]c(NC(=O)CC(=O)O)ccc1 + [H]", "bond_dissociation_enthalpy_kj_per_mol": 467.3}
{"substituent": "methoxy", "molecule": "COc1cccc(NC(=O)CC(=O)O)c1", "product": "COc1[c]c(NC(=O)CC(=O)O)ccc1 + [H]", "bond_dissociation_enthalpy_kj_per_mol": 471.4}
{"substituent": "mercapto", "molecule": "O=C(O)CC(=O)Nc1cccc(S)c1", "product": "O=C(O)CC(=O)Nc1[c]c(S)ccc1 + [H]", "bond_dissociation_enthalpy_kj_per_mol": 473.2}
{"substituent": "hydroxymethyl", "molecule": "O=C(O)CC(=O)Nc1cccc(CO)c1", "product": "O=C(O)CC(=O)Nc1[c]c(CO)ccc1 + [H]", "bond_dissociation_enthalpy_kj_per_mol": 473.7}
{"substituent": "acetamido", "molecule": "CC(=O)Nc1cccc(NC(=O)CC(=O)O)c1", "product": "CC(=O)Nc1[c]c(NC(=O)CC(=O)O)ccc1 + [H]", "bond_dissociation_enthalpy_kj_per_mol": 474.0}
{"substituent": "H", "molecule": "O=C(O)CC(=O)Nc1ccccc1", "product": "O=C(O)CC(=O)Nc1[c]cccc1 + [H]", "bond_dissociation_enthalpy_kj_per_mol": 474.5}
{"substituent": "amino", "molecule": "Nc1cccc(NC(=O)CC(=O)O)c1", "product": "Nc1[c]c(NC(=O)CC(=O)O)ccc1 + [H]", "bond_dissociation_enthalpy_kj_per_mol": 475.9}
{"substituent": "formyl", "molecule": "O=Cc1cccc(NC(=O)CC(=O)O)c1", "product": "O=Cc1[c]c(NC(=O)CC(=O)O)ccc1 + [H]", "bond_dissociation_enthalpy_kj_per_mol": 476.5}
{"substituent": "acetoxy", "molecule": "CC(=O)Oc1cccc(NC(=O)CC(=O)O)c1", "product": "CC(=O)Oc1[c]c(NC(=O)CC(=O)O)ccc1 + [H]", "bond_dissociation_enthalpy_kj_per_mol": 478.0}
{"substituent": "chloro", "molecule": "O=C(O)CC(=O)Nc1cccc(Cl)c1", "product": "O=C(O)CC(=O)Nc1[c]c(Cl)ccc1 + [H]", "bond_dissociation_enthalpy_kj_per_mol": 480.3}
{"substituent": "nitro", "molecule": "O=C(O)CC(=O)Nc1cccc([N+](=O)[O-])c1", "product": "O=C(O)CC(=O)Nc1[c]c([N+](=O)[O-])ccc1 + [H]", "bond_dissociation_enthalpy_kj_per_mol": 487.1}

{"substituent": "isopropyl", "molecule": "CC(C)C1CCN(CO)CC1", "product": "CC(C)C1C[CH]N(CO)CC1 + [H]", "bond_dissociation_enthalpy_kj_per_mol": 381.1}
{"substituent": "cyclopropyl", "molecule": "OCN1CCC(C2CC2)CC1", "product": "OCN1[CH]CC(C2CC2)CC1 + [H]", "bond_dissociation_enthalpy_kj_per_mol": 382.7}
{"substituent": "vinyl", "molecule": "C=CC1CCN(CO)CC1", "product": "C=CC1C[CH]N(CO)CC1 + [H]", "bond_dissociation_enthalpy_kj_per_mol": 382.8}
{"substituent": "amino", "molecule": "NC1CCN(CO)CC1", "product": "NC1C[CH]N(CO)CC1 + [H]", "bond_dissociation_enthalpy_kj_per_mol": 383.1}
{"substituent": "hydroxymethyl", "molecule": "OCC1CCN(CO)CC1", "product": "OCC1C[CH]N(CO)CC1 + [H]", "bond_dissociation_enthalpy_kj_per_mol": 383.3}
{"substituent": "aminomethyl", "molecule": "NCC1CCN(CO)CC1", "product": "NCC1C[CH]N(CO)CC1 + [H]", "bond_dissociation_enthalpy_kj_per_mol": 383.3}
{"substituent": "dimethylamino", "molecule": "CN(C)C1CCN(CO)CC1", "product": "CN(C)C1C[CH]N(CO)CC1 + [H]", "bond_dissociation_enthalpy_kj_per_mol": 384.2}
{"substituent": "hydroxy", "molecule": "OCN1CCC(O)CC1", "product": "OCN1[CH]CC(O)CC1 + [H]", "bond_dissociation_enthalpy_kj_per_mol": 386.2}
{"substituent": "ethyl", "molecule": "CCC1CCN(CO)CC1", "product": "CCC1C[CH]N(CO)CC1 + [H]", "bond_dissociation_enthalpy_kj_per_mol": 387.9}
{"substituent": "methylsulfonyl", "molecule": "CS(=O)(=O)C1CCN(CO)CC1", "product": "CS(=O)(=O)C1C[CH]N(CO)CC1 + [H]", "bond_dissociation_enthalpy_kj_per_mol": 389.8}
{"substituent": "trifluoromethyl", "molecule": "OCN1CCC(C(F)(F)F)CC1", "product": "OCN1[CH]CC(C(F)(F)F)CC1 + [H]", "bond_dissociation_enthalpy_kj_per_mol": 390.0}
{"substituent": "chloro", "molecule": "OCN1CCC(Cl)CC1", "product": "OCN1[CH]CC(Cl)CC1 + [H]", "bond_dissociation_enthalpy_kj_per_mol": 390.3}